Computed deprotonation enthalpies (isolated molecules, 298.15 K, ±0.6 kcal/mol):

**CCOCOCCC(=O)O**

ion formed: atom; deprotonation enthalpy (kcal/mol)
- CCOCOCCC(=O)[O-]: O; 343.2
- CCOCOC[CH-]C(=O)O: C; 360.9

**CCOCOCc1ccc(N)cc1**

- CCOCOCc1ccc([NH-])cc1: N; 362.4

**COC(=O)COCOCCC(=O)O**

- COC(=O)COCOCCC(=O)[O-]: O; 338.1
- COC(=O)[CH-]OCOCCC(=O)O: C; 349.9
- COC(=O)COCOC[CH-]C(=O)O: C; 357.4

**COC(=O)COCOCCc1ccccc1**

- COC(=O)[CH-]OCOCCc1ccccc1: C; 367.3

**COC(=O)COCOCSC**

- COC(=O)[CH-]OCOCSC: C; 363.1